Geometry and vibrations, computed (isolated molecules, Å, at the energy minimum):

**c1cnc2c(c1)CCN[C@H]1CCCC[C@H]21, C13H18N2**

Frequencies (harmonic, cm-1): 68, 78, 133, 155, 215, 236, 284, 322, 339, 352, 363, 409, 439, 467, 493, 521, 530, 567, 595, 638, 718, 748, 793, 797, 812, 844, 868, 889, 892, 926, 956, 966, 981, 992, 995, 1042, 1056, 1068, 1084, 1089, 1110, 1127, 1138, 1164, 1173, 1203, 1219, 1229, 1238, 1251, 1271, 1284, 1297, 1306, 1318, 1334, 1340, 1362, 1372, 1376, 1388, 1391, 1395, 1402, 1471, 1480, 1484, 1486, 1490, 1491, 1496, 1507, 1527, 1617, 1636, 2973, 2990, 3011, 3014, 3019, 3026, 3030, 3050, 3074, 3075, 3078, 3079, 3089, 3097, 3169, 3173, 3207, 3507
Zero-point energy: 770.1 kJ/mol
Entropy at 298.15 K (vibrations below 60 cm^-1 counted as 60): 447.0 J/(mol K)
Rotational constants (GHz): 1.025, 0.501, 0.361

33
C13H18N2
C 0.6310 1.6001 1.8935
H -3.9227 2.5732 1.7645
H 1.9220 -2.8120 -2.6923
H 1.0675 0.7324 2.3971
H 0.5602 0.6224 -1.5583
H 0.6259 -1.6875 -3.0681
N -2.3369 0.1106 0.1133
C -0.7787 1.3249 1.4672
C 1.2084 -2.1166 -2.2479
H -1.5936 2.9437 2.6042
C 0.2717 -2.8268 -1.2858
H -1.3047 -1.4008 -1.5187
C -1.8100 2.1463 1.9047
H 0.4794 -1.1007 0.9289
H 0.8560 -3.2953 -0.4873
C 1.0654 0.0080 -0.8038
N 2.0086 0.8684 -0.0942
H 2.6281 -0.4753 -2.1706
H 2.3992 2.5095 1.0700
H 0.9780 2.6617 0.0510
H 2.5816 -1.4922 -0.7434
H -4.2966 0.7237 0.1381
C -0.0343 -0.6787 0.0533
H 0.6248 2.4191 2.6151
H -0.2747 -3.6245 -1.7911
H 2.6114 0.2857 0.4742
C 1.5218 1.9745 0.7034
C -3.3104 0.9189 0.5396
C -3.1035 1.9475 1.4418
C -1.0913 0.2948 0.5621
H -1.4267 -2.3105 -0.0439
C 1.9543 -1.0200 -1.5099
C -0.7112 -1.8244 -0.7069

**c1cnc2c(c1)CCN[C@H]1CCCC[C@@H]21, C13H18N2**

Frequencies (harmonic, cm-1): 73, 82, 148, 159, 194, 260, 290, 308, 320, 333, 352, 400, 459, 482, 486, 557, 563, 587, 644, 655, 737, 778, 789, 803, 816, 848, 857, 880, 911, 931, 932, 960, 975, 994, 1015, 1026, 1054, 1076, 1079, 1090, 1105, 1123, 1133, 1177, 1181, 1193, 1219, 1232, 1245, 1262, 1273, 1280, 1300, 1303, 1339, 1348, 1349, 1370, 1380, 1384, 1390, 1394, 1401, 1426, 1472, 1480, 1485, 1486, 1490, 1491, 1500, 1502, 1517, 1618, 1635, 2933, 2945, 3017, 3022, 3038, 3040, 3042, 3046, 3066, 3073, 3076, 3085, 3090, 3096, 3168, 3172, 3208, 3518
Zero-point energy: 771.7 kJ/mol
Entropy at 298.15 K (vibrations below 60 cm^-1 counted as 60): 444.1 J/(mol K)
Rotational constants (GHz): 1.151, 0.469, 0.386

33
C13H18N2
H 0.1555 -0.2946 -3.4159
H 0.3880 1.5861 2.8874
H -1.5742 0.0606 2.2485
H 1.7618 0.3970 -1.7059
C 1.0085 -0.8294 0.5473
C 2.6059 -2.2594 1.3963
H 0.2040 -1.4665 -1.2384
H 3.4103 -1.8431 3.3447
C -1.5544 0.7649 -2.6559
H -1.7138 -1.1990 0.2055
H 0.6032 1.5366 -1.0217
H -2.0718 0.7183 -3.6154
N -1.6590 0.9158 0.2973
H 0.5105 1.9914 1.1836
N 1.7719 -1.9242 0.4109
H -1.7694 1.7412 -2.2189
C 0.2112 1.2057 1.8801
C -0.0494 0.6276 -2.8635
H -1.9554 -1.3052 -2.2029
H -3.1588 -0.1990 -1.5646
C 1.9375 -0.4000 2.7090
C -2.0857 -0.3283 -1.7314
H -2.6533 1.0856 0.2176
C 0.6995 0.5781 -1.5341
C -1.2839 0.9700 1.7005
C 2.7266 -1.5317 2.5688
C -1.3604 -0.3393 -0.3854
C 1.0619 -0.0212 1.6957
H 0.3226 1.4520 -3.4737
H 3.1968 -3.1520 1.2342
H -1.8203 1.8082 2.1455
H 1.9952 0.1984 3.6095
C 0.1387 -0.5448 -0.6547

**c1cnc2c(c1)CCO2, C7H7NO**

Frequencies (harmonic, cm-1): 122, 194, 265, 418, 428, 554, 560, 618, 678, 763, 793, 796, 860, 890, 954, 971, 986, 1036, 1069, 1086, 1121, 1184, 1216, 1241, 1260, 1290, 1327, 1354, 1400, 1466, 1493, 1500, 1531, 1640, 1655, 3054, 3057, 3114, 3144, 3184, 3190, 3217
Zero-point energy: 339.0 kJ/mol
Entropy at 298.15 K (vibrations below 60 cm^-1 counted as 60): 338.3 J/(mol K)
Rotational constants (GHz): 3.742, 1.628, 1.155

16
C7H7NO
C 0.9307 0.2691 0.0362
H 0.5745 0.4285 3.1055
C 0.9846 0.3748 -2.1974
C -0.3560 0.0407 -2.2964
H -1.4358 -1.0326 1.7441
H -0.8189 -0.0420 -3.2679
C -0.4282 -0.0603 0.0730
O 1.4823 0.3640 1.2695
C -0.8472 -0.1481 1.5111
C -1.0925 -0.1784 -1.1258
H 1.5676 0.5569 -3.0899
N 1.6539 0.4942 -1.0348
C 0.5253 -0.1752 2.2053
H 0.8277 -1.1971 2.4361
H -1.4238 0.7316 1.7997
H -2.1444 -0.4260 -1.1683